Conformers, calculated (gas phase, atoms numbered as in the SMILES, hydrogens last, ±0.4 kJ/mol)

**CN(C)[C@H]1[C@@H](NCC(F)F)N[C@H](CNc2nnns2)[C@@H]2CCC[C@@H]21**

conformer,shape,ΔE (kJ/mol)
1,C1-N2-C4-C5 71°; C4-C5-N6-C7 -162°; C5-N6-C7-C8 -178°; N6-C7-C8-F9 -61°; N11-C12-C13-N14 57°; N2 on C4 equatorial; N6 on C5 axial; C13 on C12 equatorial; C21 on C20 axial; C23 on C24 equatorial; hydrogen bond N6-H···N2 2.16 Å,0.00
2,C1-N2-C4-C5 118°; C4-C5-N6-C7 -161°; C5-N6-C7-C8 -83°; N6-C7-C8-F9 -54°; N11-C12-C13-N14 83°; N2 on C4 equatorial; N6 on C5 axial; C13 on C12 equatorial; C21 on C20 axial; C23 on C24 equatorial; hydrogen bond N6-H···N2 2.29 Å; hydrogen bond N11-H···N16 2.28 Å,11.74
3,C1-N2-C4-C5 57°; C4-C5-N6-C7 169°; C5-N6-C7-C8 166°; N6-C7-C8-F9 63°; N11-C12-C13-N14 63°; N2 on C4 equatorial; N6 on C5 axial; C13 on C12 equatorial; C21 on C20 axial; C23 on C24 equatorial,13.56
4,C1-N2-C4-C5 -78°; C4-C5-N6-C7 -169°; C5-N6-C7-C8 -92°; N6-C7-C8-F9 -170°; N11-C12-C13-N14 176°; N2 on C4 equatorial; N6 on C5 axial; C13 on C12 equatorial; C21 on C20 axial; C23 on C24 equatorial,16.84
5,C1-N2-C4-C5 54°; C4-C5-N6-C7 172°; C5-N6-C7-C8 180°; N6-C7-C8-F9 -62°; N11-C12-C13-N14 60°,18.11

**CN(C)[C@H]1[C@@H](NCC(F)F)N[C@@H](CNc2nnns2)[C@H]2CCC[C@H]21**

conformer,shape,ΔE (kJ/mol)
1,C1-N2-C4-C5 -89°; C4-C5-N6-C7 -133°; C5-N6-C7-C8 -74°; N6-C7-C8-F9 -177°; N11-C12-C13-N14 -64°,0.00
2,C1-N2-C4-C5 119°; C4-C5-N6-C7 -155°; C5-N6-C7-C8 96°; N6-C7-C8-F9 177°; N11-C12-C13-N14 -62°; N2 on C4 axial; N6 on C5 equatorial; C13 on C12 equatorial; C21 on C20 axial; C23 on C24 equatorial,1.38
3,C1-N2-C4-C5 -172°; C4-C5-N6-C7 61°; C5-N6-C7-C8 172°; N6-C7-C8-F9 180°; N11-C12-C13-N14 -179°,2.75
4,C1-N2-C4-C5 139°; C4-C5-N6-C7 -103°; C5-N6-C7-C8 64°; N6-C7-C8-F9 59°; N11-C12-C13-N14 -177°; hydrogen bond N6-H···N2 2.19 Å,5.08
5,C1-N2-C4-C5 -90°; C4-C5-N6-C7 -98°; C5-N6-C7-C8 -72°; N6-C7-C8-F9 -176°; N11-C12-C13-N14 45°,8.31

**CN(C)[C@H]1[C@H](NOCC(F)F)OCC[C@@]1(C#N)CO**

conformer,shape,ΔE (kJ/mol)
1,C1-N2-C4-C5 -41°; C4-C5-N6-O7 62°; C5-N6-O7-C8 126°; N6-O7-C8-C9 -65°; O7-C8-C9-F10 -176°; N2 on C4 axial; N6 on C5 axial; C16 on C15 axial; C18 on C15 equatorial; hydrogen bond O19-H···N2 1.94 Å,0.00
2,C1-N2-C4-C5 108°; C4-C5-N6-O7 -62°; C5-N6-O7-C8 159°; N6-O7-C8-C9 86°; O7-C8-C9-F10 60°; N2 on C4 equatorial; N6 on C5 equatorial; C16 on C15 equatorial; C18 on C15 axial; hydrogen bond O19-H···N2 1.97 Å,12.70
3,C1-N2-C4-C5 108°; C4-C5-N6-O7 -61°; C5-N6-O7-C8 -176°; N6-O7-C8-C9 -72°; O7-C8-C9-F10 -72°; N2 on C4 equatorial; N6 on C5 equatorial; C16 on C15 equatorial; C18 on C15 axial,15.94
4,C1-N2-C4-C5 103°; C4-C5-N6-O7 163°; C5-N6-O7-C8 108°; N6-O7-C8-C9 177°; O7-C8-C9-F10 -174°; N2 on C4 equatorial; N6 on C5 equatorial; C16 on C15 equatorial; C18 on C15 axial,17.06
5,C1-N2-C4-C5 164°; C4-C5-N6-O7 158°; C5-N6-O7-C8 109°; N6-O7-C8-C9 -180°; O7-C8-C9-F10 -172°; N2 on C4 equatorial; N6 on C5 equatorial; C16 on C15 equatorial; C18 on C15 axial; hydrogen bond N6-H···N2 2.26 Å,17.56